Calculated positions (Å), relaxed molecules. Atoms in the order of the SMILES, hydrogens last

C=CO[C@H](C=C)/C=C/CC

Positions:
C1 1.310 -2.452 0.126
C2 0.764 -2.490 -1.090
O3 -0.313 -1.815 -1.561
C4 -0.997 -0.942 -0.654
C5 -2.361 -0.750 -1.257
C6 -3.017 0.407 -1.307
C7 -0.239 0.334 -0.465
C8 0.034 0.868 0.724
C9 0.787 2.142 0.937
C10 2.079 1.907 1.718
H11 2.158 -3.089 0.318
H12 0.963 -1.812 0.919
H13 1.163 -3.127 -1.868
H14 -1.104 -1.457 0.308
H15 -2.806 -1.653 -1.655
H16 -2.587 1.319 -0.915
H17 -4.006 0.462 -1.737
H18 0.068 0.835 -1.377
H19 -0.281 0.338 1.621
H20 1.009 2.597 -0.028
H21 0.159 2.848 1.487
H22 1.868 1.450 2.686
H23 2.741 1.238 1.172
H24 2.606 2.843 1.897

Double bonds: C1=C2, C5=C6, C7=C8

O=C(CCc1ccccc1)Oc1ccccc1

Positions:
O1 -0.703 1.561 -1.742
C2 0.057 1.691 -0.822
C3 -0.082 2.714 0.272
C4 -1.349 2.413 1.087
C5 -1.308 1.030 1.681
C6 -0.587 0.782 2.849
C7 -0.486 -0.505 3.364
C8 -1.109 -1.566 2.713
C9 -1.833 -1.330 1.551
C10 -1.929 -0.039 1.037
O11 1.131 0.891 -0.604
C12 1.300 -0.194 -1.464
C13 1.704 0.004 -2.774
C14 1.924 -1.107 -3.580
C15 1.743 -2.390 -3.074
C16 1.336 -2.565 -1.755
C17 1.110 -1.461 -0.940
H18 -0.167 3.696 -0.192
H19 0.799 2.692 0.910
H20 -2.216 2.510 0.436
H21 -1.439 3.159 1.877
H22 -0.099 1.604 3.359
H23 0.075 -0.681 4.271
H24 -1.034 -2.567 3.113
H25 -2.322 -2.147 1.039
H26 -2.484 0.140 0.125
H27 1.835 1.007 -3.153
H28 2.237 -0.968 -4.605
H29 1.916 -3.248 -3.706
H30 1.193 -3.560 -1.360
H31 0.788 -1.567 0.087

Double bond: O1=C2
Aromatic bonds: C5:C6, C5:C10, C6:C7, C7:C8, C8:C9, C9:C10, C12:C13, C12:C17, C13:C14, C14:C15, C15:C16, C16:C17